# Tautomers, calculated (gas phase, 298.15 K, ±0.4 kcal/mol)

| tautomer A | tautomer B | ΔH (A to B) (kcal/mol) | ΔG (A to B) (kcal/mol) | B at equilibrium (%) |
| --- | --- | --- | --- | --- |
| C=C(O)C1CCC(F)C1 | CC(=O)C1CCC(F)C1 | -11.5 | -12.7 | >99 |
| CC(O)=C1CCC(F)C1 | CC(=O)C1CCC(F)C1 | -9.6 | -9.7 | >99 |
| C=C(O)C1CCC(N)C1 | CC(=O)C1CCC(N)C1 | -12.8 | -13.1 | >99 |
| CC(O)=C1CCC(N)C1 | CC(=O)C1CCC(N)C1 | -9.6 | -9.8 | >99 |